# Geometry (computed, isolated molecules, Å, at the energy minimum)

17
C5H9NOS
H -1.9876 0.7388 -2.0304
C -0.9205 0.5412 -2.0707
H 1.5316 0.6065 -0.4844
H -0.7191 -0.2363 -2.8064
H -0.3996 1.4529 -2.3707
C -0.4062 -0.0667 1.5552
C 0.8659 -0.2640 -0.4681
H -0.0586 0.8575 2.0217
H 2.4694 0.4499 1.9105
N -0.5016 0.1086 -0.7622
C 0.7522 -0.8472 0.9432
H 1.2413 -0.9914 -1.1873
H 0.4714 -1.8974 0.8589
C -1.2591 0.3116 0.3543
O -2.3968 0.7348 0.3718
S 2.2974 -0.8773 1.8734
H -0.9801 -0.6213 2.2911

Structure: CN1C[C@@H](S)CC1=O

19
C6H8BrNO3
H -1.4132 0.1481 -0.7510
H 0.5158 -2.1230 -0.1881
H 0.3162 1.6855 -1.2554
H -1.4474 0.7037 3.4027
O -0.8607 1.1672 1.4657
C -0.1444 -1.6045 -0.8843
C -0.8233 1.4209 2.8770
O -0.0005 -0.8654 1.8828
H -1.0267 -2.2190 -1.0365
O 0.9364 -2.2623 -2.9821
C -0.4059 -0.0415 1.1055
H 0.1961 1.3454 3.2456
Br 2.1412 0.5229 -3.4749
N 0.8503 -0.0592 -2.3021
C 0.6068 -1.4181 -2.1900
C -0.4429 -0.1932 -0.3934
H 1.5616 0.6965 -0.4621
C 0.6457 0.6690 -1.0609
H -1.2048 2.4271 3.0013

Structure: COC(=O)[C@@H]1CC(=O)N(Br)C1